## Isomers (calculated, isolated molecules, 298.15 K, ±0.7 kcal/mol)

### C6H3F4N

isomer: enthalpy above the lowest of these (kcal/mol)
- Fc1cccnc1C(F)(F)F: 2.1
- Fc1cncc(C(F)(F)F)c1: 0.3
- Fc1ccncc1C(F)(F)F: 0.0

### C13H20N6O

- c1c[nH]c(/N=N/[C@H]2CO[C@H]3NCCC[C@]34NCC[C@H]24)n1: 23.0
- CC(C)(C)CN(C[C@H](O)c1cnn[nH]1)c1cnccn1: 14.2
- CN(c1nncn1CCO)[C@H]1CCCCc2nc[nH]c21: 0.0